Conformers (calculated, gas phase, atoms numbered as in the SMILES, hydrogens last, machine-learned potential, ±0.1 kcal/mol):

COC[C@](C)(/C=C/c1nnc(C#C/C=N\O)c(C)n1)/C=N/O

| conformer | shape | relative energy (kcal/mol) |
| --- | --- | --- |
| 1 | C1-O2-C3-C4 -180°; O2-C3-C4-C5 -179°; C3-C4-C6-C7 122°; C6-C7-C8-N9 -180°; C14-N15-O16-H34 180° | 0.00 |
| 2 | C1-O2-C3-C4 -180°; O2-C3-C4-C5 -174°; C3-C4-C6-C7 -2°; C6-C7-C8-N9 -178°; C14-N15-O16-H34 180° | 0.20 |
| 3 | C1-O2-C3-C4 -180°; O2-C3-C4-C5 -62°; C3-C4-C6-C7 -136°; C6-C7-C8-N9 -4°; C14-N15-O16-H34 -179° | 0.76 |
| 4 | C1-O2-C3-C4 -101°; O2-C3-C4-C5 -177°; C3-C4-C6-C7 -125°; C6-C7-C8-N9 180°; C14-N15-O16-H34 180° | 1.49 |
| 5 | C1-O2-C3-C4 -99°; O2-C3-C4-C5 -177°; C3-C4-C6-C7 -126°; C6-C7-C8-N9 -5°; C14-N15-O16-H34 180° | 1.57 |

COC[C@](C)(/C=C\c1nnc(C#C/C=N/O)c(C)n1)/C=N\O

| conformer | shape | relative energy (kcal/mol) |
| --- | --- | --- |
| 1 | C1-O2-C3-C4 -175°; O2-C3-C4-C5 -61°; C3-C4-C6-C7 -165°; C6-C7-C8-N9 -18°; C14-N15-O16-H34 180° | 0.00 |
| 2 | C1-O2-C3-C4 -176°; O2-C3-C4-C5 -61°; C3-C4-C6-C7 -166°; C6-C7-C8-N9 -17°; C14-N15-O16-H34 -180° | 0.02 |
| 3 | C1-O2-C3-C4 177°; O2-C3-C4-C5 60°; C3-C4-C6-C7 -80°; C6-C7-C8-N9 -161°; C14-N15-O16-H34 -180° | 0.56 |
| 4 | C1-O2-C3-C4 178°; O2-C3-C4-C5 67°; C3-C4-C6-C7 -81°; C6-C7-C8-N9 17°; C14-N15-O16-H34 180° | 1.60 |
| 5 | C1-O2-C3-C4 172°; O2-C3-C4-C5 173°; C3-C4-C6-C7 -156°; C6-C7-C8-N9 -36°; C14-N15-O16-H34 -180°; hydrogen bond O22-H···O2 1.84 Å | 2.28 |

O=C(CBr)[C@H](O)Cc1ccccc1

| conformer | shape | relative energy (kcal/mol) |
| --- | --- | --- |
| 1 | O1-C2-C3-Br4 -136°; O1-C2-C5-O6 -3°; C2-C5-O6-H17 5°; C2-C5-C7-C8 48°; C5-C7-C8-C9 -119°; hydrogen bond O6-H···O1 1.98 Å | 0.00 |
| 2 | O1-C2-C3-Br4 -103°; O1-C2-C5-O6 174°; C2-C5-O6-H17 -72°; C2-C5-C7-C8 68°; C5-C7-C8-C9 -93° | 0.14 |
| 3 | O1-C2-C3-Br4 102°; O1-C2-C5-O6 -169°; C2-C5-O6-H17 60°; C2-C5-C7-C8 55°; C5-C7-C8-C9 -98° | 0.61 |
| 4 | O1-C2-C3-Br4 18°; O1-C2-C5-O6 32°; C2-C5-O6-H17 -29°; C2-C5-C7-C8 -61°; C5-C7-C8-C9 -77°; hydrogen bond O6-H···O1 2.13 Å | 0.96 |
| 5 | O1-C2-C3-Br4 21°; O1-C2-C5-O6 9°; C2-C5-O6-H17 -10°; C2-C5-C7-C8 51°; C5-C7-C8-C9 -101°; hydrogen bond O6-H···O1 2.00 Å | 1.64 |

Cc1c(O)cccc1C(F)F

| conformer | shape | relative energy (kcal/mol) |
| --- | --- | --- |
| 1 | C2-C3-O4-H15 0°; C7-C8-C9-F10 -121° | 0.00 |
| 2 | C2-C3-O4-H15 179°; C7-C8-C9-F10 -122° | 0.35 |
| 3 | C2-C3-O4-H15 3°; C7-C8-C9-F10 -4° | 0.88 |

CCC/N=C/CCO

| conformer | shape | relative energy (kcal/mol) |
| --- | --- | --- |
| 1 | C1-C2-C3-N4 -64°; C2-C3-N4-C5 120°; N4-C5-C6-C7 -7°; C5-C6-C7-O8 62°; C6-C7-O8-H21 -64°; hydrogen bond O8-H···N4 2.11 Å | 0.00 |
| 2 | C1-C2-C3-N4 176°; C2-C3-N4-C5 120°; N4-C5-C6-C7 -8°; C5-C6-C7-O8 62°; C6-C7-O8-H21 -63°; hydrogen bond O8-H···N4 2.10 Å | 0.34 |
| 3 | C1-C2-C3-N4 -64°; C2-C3-N4-C5 -120°; N4-C5-C6-C7 9°; C5-C6-C7-O8 -62°; C6-C7-O8-H21 62°; hydrogen bond O8-H···N4 2.08 Å | 0.60 |
| 4 | C1-C2-C3-N4 178°; C2-C3-N4-C5 121°; N4-C5-C6-C7 -117°; C5-C6-C7-O8 56°; C6-C7-O8-H21 43° | 4.19 |

CCC/N=C\CCO

| conformer | shape | relative energy (kcal/mol) |
| --- | --- | --- |
| 1 | C1-C2-C3-N4 -173°; C2-C3-N4-C5 -92°; N4-C5-C6-C7 -103°; C5-C6-C7-O8 65°; C6-C7-O8-H21 -62° | 0.00 |
| 2 | C1-C2-C3-N4 65°; C2-C3-N4-C5 -179°; N4-C5-C6-C7 -105°; C5-C6-C7-O8 64°; C6-C7-O8-H21 -63° | 0.10 |
| 3 | C1-C2-C3-N4 -173°; C2-C3-N4-C5 -96°; N4-C5-C6-C7 120°; C5-C6-C7-O8 -66°; C6-C7-O8-H21 62° | 0.16 |
| 4 | C1-C2-C3-N4 -59°; C2-C3-N4-C5 -92°; N4-C5-C6-C7 -103°; C5-C6-C7-O8 65°; C6-C7-O8-H21 -61° | 0.43 |
| 5 | C1-C2-C3-N4 -177°; C2-C3-N4-C5 -95°; N4-C5-C6-C7 -97°; C5-C6-C7-O8 -175°; C6-C7-O8-H21 -178° | 1.07 |